Computed enthalpies of homolysis (gas phase, 298.15 K, ±0.5 kcal/mol)

**O=C(O)CC(O)CO**

bond	radicals formed	enthalpy of homolysis (kcal/mol)
O-H	[O]C(=O)CC(O)CO + [H]	111.3
C-O	O=[C]CC(O)CO + [OH]	110.4
O-H	[O]C(CO)CC(=O)O + [H]	109.1
O-H	[O]CC(O)CC(=O)O + [H]	107.9
C-O	O=C(O)C[CH]CO + [OH]	98.0
C-O	[CH2]C(O)CC(=O)O + [OH]	96.7
C-H	O=C(O)[CH]C(O)CO + [H]	96.3
C-C	O=[C]O + [CH2]C(O)CO	95.3
C-H	O=C(O)CC(O)[CH]O + [H]	95.1
C-H	O=C(O)C[C](O)CO + [H]	94.6
C-C	O=C(O)C[CH]O + [CH2]O	85.3
C-C	[CH2]C(=O)O + O[CH]CO	84.8

**NC(=O)CC=CC(=O)CC(N)=O**

bond	radicals formed	enthalpy of homolysis (kcal/mol)
N-H	[NH]C(=O)CC(=O)C=CCC(N)=O + [H]	115.6
N-H	[NH]C(=O)CC=CC(=O)CC(N)=O + [H]	115.4
C-H	NC(=O)CC=[C]C(=O)CC(N)=O + [H]	108.0
C-H	NC(=O)C[C]=CC(=O)CC(N)=O + [H]	106.3
C-N	NC(=O)CC=CC(=O)C[C]=O + [NH2]	102.7
C-N	[NH2] + NC(=O)CC(=O)C=CC[C]=O	102.2
C-C	[CH]=CCC(N)=O + NC(=O)C[C]=O	100.8
C-C	[CH2]C(N)=O + [CH]=CC(=O)CC(N)=O	100.5
C-H	NC(=O)[CH]C(=O)C=CCC(N)=O + [H]	94.2
C-C	NC(=O)CC=C[C]=O + [CH2]C(N)=O	84.0
C-H	NC(=O)[CH]C=CC(=O)CC(N)=O + [H]	83.3
C-C	[CH2]C(=O)C=CCC(N)=O + N[C]=O	82.7
C-C	N[C]=O + [CH2]C=CC(=O)CC(N)=O	72.4

**O=P(O)(O)OCF**

bond	radicals formed	enthalpy of homolysis (kcal/mol)
O-P	O=[P](O)OCF + [OH]	123.5
C-F	[CH2]OP(=O)(O)O + [F]	116.3
O-H	[O]P(=O)(O)OCF + [H]	116.0
O-P	O=[P](O)O + [O]CF	107.7
C-H	O=P(O)(O)O[CH]F + [H]	101.5
C-O	[O]P(=O)(O)O + [CH2]F	98.1

**CC(C)(CC(F)F)C1CCCCO1**

bond	radicals formed	enthalpy of homolysis (kcal/mol)
C-F	CC(C)(C[CH]F)C1CCCCO1 + [F]	120.5
C-H	[CH2]C(C)(CC(F)F)C1CCCCO1 + [H]	102.0
C-H	CC(C)([CH]C(F)F)C1CCCCO1 + [H]	101.1
C-H	CC(C)(C[C](F)F)C1CCCCO1 + [H]	100.7
C-H	CC(C)(CC(F)F)C1CC[CH]CO1 + [H]	100.4
C-H	CC(C)(CC(F)F)C1[CH]CCCO1 + [H]	100.1
C-H	CC(C)(CC(F)F)C1C[CH]CCO1 + [H]	99.3
C-H	CC(C)(CC(F)F)C1CCC[CH]O1 + [H]	96.2
C-C	[CH2]C(C)(C)C1CCCCO1 + F[CH]F	95.5
C-H	CC(C)(CC(F)F)[C]1CCCCO1 + [H]	94.3
C-C	C[C](C)C1CCCCO1 + [CH2]C(F)F	89.3
C-C	[CH3] + C[C](CC(F)F)C1CCCCO1	85.8
C-C	C[C](C)CC(F)F + [CH]1CCCCO1	84.0

**CC1NC(=O)NC1=O**

bond	radicals formed	enthalpy of homolysis (kcal/mol)
N-H	CC1NC(=O)[N]C1=O + [H]	119.8
N-H	CC1[N]C(=O)NC1=O + [H]	107.3
C-H	[CH2]C1NC(=O)NC1=O + [H]	102.9
C-H	C[C]1NC(=O)NC1=O + [H]	82.2
C-C	[CH3] + O=C1[CH]NC(=O)N1	76.7

**CC(C)c1cc(Cc2ccccc2)n[nH]1**

bond	radicals formed	enthalpy of homolysis (kcal/mol)
C-H	CC(C)c1[c]c(Cc2ccccc2)n[nH]1 + [H]	120.2
C-H	CC(C)c1cc(Cc2cc[c]cc2)n[nH]1 + [H]	112.8
C-H	CC(C)c1cc(Cc2[c]cccc2)n[nH]1 + [H]	112.5
C-H	CC(C)c1cc(Cc2c[c]ccc2)n[nH]1 + [H]	112.4
C-C	C[CH]C + [c]1cc(Cc2ccccc2)n[nH]1	108.5
N-H	CC(C)C1=CC(Cc2ccccc2)=N[N]1 + [H]	102.1
C-H	[CH2]C(C)c1cc(Cc2ccccc2)n[nH]1 + [H]	101.8
C-C	CC(C)c1c[c]n[nH]1 + [CH2]c1ccccc1	96.6
C-C	[CH2]c1cc(C(C)C)[nH]n1 + [c]1ccccc1	93.1
C-H	C[C](C)c1cc(Cc2ccccc2)n[nH]1 + [H]	85.7
C-H	CC(C)c1cc([CH]c2ccccc2)n[nH]1 + [H]	81.9
C-C	[CH3] + C[CH]c1cc(Cc2ccccc2)n[nH]1	76.8

**COc1cnncn1**

bond	radicals formed	enthalpy of homolysis (kcal/mol)
C-H	COc1cnn[c]n1 + [H]	109.7
C-H	COc1[c]nncn1 + [H]	108.7
C-O	C[O] + [c]1cnncn1	105.1
C-H	[CH2]Oc1cnncn1 + [H]	99.5
C-O	[CH3] + [O]c1cnncn1	76.0

**N#Cc1cccc(Cc2ccccc2)c1**

bond	radicals formed	enthalpy of homolysis (kcal/mol)
C-C	[C]#N + [c]1cccc(Cc2ccccc2)c1	133.8
C-H	N#Cc1[c]ccc(Cc2ccccc2)c1 + [H]	114.8
C-H	N#Cc1[c]c(Cc2ccccc2)ccc1 + [H]	114.3
C-H	N#Cc1c[c]cc(Cc2ccccc2)c1 + [H]	113.1
C-H	N#Cc1cc[c]c(Cc2ccccc2)c1 + [H]	113.1
C-H	N#Cc1cccc(Cc2cc[c]cc2)c1 + [H]	113.0
C-H	N#Cc1cccc(Cc2c[c]ccc2)c1 + [H]	112.7
C-H	N#Cc1cccc(Cc2[c]cccc2)c1 + [H]	112.6
C-C	N#Cc1c[c]ccc1 + [CH2]c1ccccc1	91.5
C-C	[CH2]c1cccc(C#N)c1 + [c]1ccccc1	90.9
C-H	N#Cc1cccc([CH]c2ccccc2)c1 + [H]	83.3